Proton affinities, computed (isolated molecules, 298.15 K, ±0.6 kcal/mol)

CC(=O)c1ncccc1S(C)(=O)=O:

{"ion_formed": "CC(=O)c1[nH+]cccc1S(C)(=O)=O", "atom": "N", "proton_affinity_kcal_per_mol": 211.3}
{"ion_formed": "CC(=[OH+])c1ncccc1S(C)(=O)=O", "atom": "O", "proton_affinity_kcal_per_mol": 205.3}

CC(C)(C)c1cccnc1C#N:

{"ion_formed": "CC(C)(C)c1ccc[nH+]c1C#N", "atom": "N", "proton_affinity_kcal_per_mol": 215.3}
{"ion_formed": "CC(C)(C)c1cccnc1C#[NH+]", "atom": "N", "proton_affinity_kcal_per_mol": 195.9}

CC(C)(C)c1cccnc1C(C)(C)C:

{"ion_formed": "CC(C)(C)c1ccc[nH+]c1C(C)(C)C", "atom": "N", "proton_affinity_kcal_per_mol": 235.1}

CC(C)(C)c1cccnc1C=O:

{"ion_formed": "CC(C)(C)c1ccc[nH+]c1C=O", "atom": "N", "proton_affinity_kcal_per_mol": 226.4}
{"ion_formed": "CC(C)(C)c1cccnc1C=[OH+]", "atom": "O", "proton_affinity_kcal_per_mol": 209.7}